**Reaction thermochemistry, computed (gas phase, 298.15 K, ±0.7 kcal/mol)**

reaction	type	heat of reaction (kcal/mol)
CC(C)(C)c1ccc(C(N)=O)[nH]1 + ClCl (chlorine) = CC(C)(CCl)c1ccc(C(N)=O)[nH]1 + Cl (hydrogen chloride)	chlorination of a saturated carbon	-28.3
CC(C)(C)c1ccc([N+](=O)[O-])[nH]1 + ClCl (chlorine) = CC(C)(C)c1[nH]c([N+](=O)[O-])cc1Cl + Cl (hydrogen chloride)	chlorination of the aromatic ring	-26.0
CC(C)c1ccc(C#N)[nH]1 + C (methane) = CC (ethane) + CCc1ccc(C#N)[nH]1	exchange of groups with methane	4.0
CC(C)c1ccc(C(C)C)[nH]1 + O[N+](=O)[O-] (nitric acid) = CC(C)c1cc([N+](=O)[O-])c(C(C)C)[nH]1 + O (water)	nitration of the aromatic ring with nitric acid	-33.1
CC(C)c1ccc(C(F)(F)F)[nH]1 + ClCl (chlorine) = CC(C)c1[nH]c(C(F)(F)F)cc1Cl + Cl (hydrogen chloride)	chlorination of the aromatic ring	-27.4
CC(C)c1ccc(O)[nH]1 + ClCl (chlorine) = CC(CCl)c1ccc(O)[nH]1 + Cl (hydrogen chloride)	chlorination of a saturated carbon	-29.4
CC(C)c1ccc([N+](=O)[O-])[nH]1 + ClCl (chlorine) = CC(C)c1[nH]c([N+](=O)[O-])cc1Cl + Cl (hydrogen chloride)	chlorination of the aromatic ring	-26.8
CCc1ccc(C#N)[nH]1 + ClCl (chlorine) = CCc1cc(Cl)c(C#N)[nH]1 + Cl (hydrogen chloride)	chlorination of the aromatic ring	-26.1